Conformers (calculated, gas phase, atoms numbered as in the SMILES, hydrogens last, ±0.1 kcal/mol):

N[C@H](Br)N1C[C@H]2C[C@@H](CCO)[C@@H]([N+](=O)[O-])[C@H]2C1:

conformer: shape | ΔE (kcal/mol)
1: H18-N1-C2-Br3 -179°; N1-C2-N4-C5 -175°; C7-C8-C9-C10 176°; C8-C9-C10-O11 54°; C9-C10-O11-H31 178° | 0.00
2: H18-N1-C2-Br3 -57°; N1-C2-N4-C5 47°; C7-C8-C9-C10 -61°; C8-C9-C10-O11 -175°; C9-C10-O11-H31 -174° | 1.35
3: H18-N1-C2-Br3 -51°; N1-C2-N4-C5 56°; C7-C8-C9-C10 -60°; C8-C9-C10-O11 -58°; C9-C10-O11-H31 -177° | 2.26
4: H18-N1-C2-Br3 -58°; N1-C2-N4-C5 -174°; C7-C8-C9-C10 80°; C8-C9-C10-O11 72°; C9-C10-O11-H31 -164° | 3.95
5: H18-N1-C2-Br3 168°; N1-C2-N4-C5 -172°; C7-C8-C9-C10 179°; C8-C9-C10-O11 177°; C9-C10-O11-H31 -60° | 4.13

N[C@H](Br)c1ccccc1:

1: H10-N1-C2-Br3 -54°; N1-C2-C4-C5 -120° | 0.00
2: H10-N1-C2-Br3 -67°; N1-C2-C4-C5 40° | 3.03
3: H10-N1-C2-Br3 -172°; N1-C2-C4-C5 -124° | 4.72

N[C@H](/C(=N/O)S(=O)(=O)Nc1cccnc1)[C@H]1CCCCOC1:

1: H23-N1-C2-C3 64°; N1-C2-C3-N4 113°; C3-N4-O5-H26 -175°; C2-C3-S6-O7 10°; C3-S6-N9-C10 -60°; hydrogen bond N9-H···O5 2.25 Å | 0.00
2: H23-N1-C2-C3 -165°; N1-C2-C3-N4 -90°; C3-N4-O5-H26 -176°; C2-C3-S6-O7 18°; C3-S6-N9-C10 -54°; hydrogen bond N9-H···O5 2.30 Å | 0.85
3: H23-N1-C2-C3 61°; N1-C2-C3-N4 -52°; C3-N4-O5-H26 -175°; C2-C3-S6-O7 22°; C3-S6-N9-C10 -67°; hydrogen bond N9-H···O5 2.21 Å | 2.75
4: H23-N1-C2-C3 72°; N1-C2-C3-N4 -57°; C3-N4-O5-H26 176°; C2-C3-S6-O7 124°; C3-S6-N9-C10 62°; hydrogen bond N9-H···O5 2.28 Å | 2.91
5: H23-N1-C2-C3 -45°; N1-C2-C3-N4 -90°; C3-N4-O5-H26 -176°; C2-C3-S6-O7 -119°; C3-S6-N9-C10 -51° | 3.66